**Computed conformers of CC(C)O[C@H]1C[C@@H]2CS[C@@]2(N)C1 (gas phase, atoms numbered as in the SMILES, hydrogens last, machine-learned potential, ±0.4 kJ/mol)**

| conformer | shape | energy above the lowest (kJ/mol) |
| --- | --- | --- |
| 1 | C1-C2-O4-C5 -154°; C2-O4-C5-C6 81°; S9-C10-N11-H26 -31° | 0.0 |
| 2 | C1-C2-O4-C5 -78°; C2-O4-C5-C6 172°; S9-C10-N11-H26 86° | 1.3 |
| 3 | C1-C2-O4-C5 -67°; C2-O4-C5-C6 98°; S9-C10-N11-H26 -31° | 2.3 |
| 4 | C1-C2-O4-C5 -57°; C2-O4-C5-C6 99°; S9-C10-N11-H26 -30° | 9.8 |
| 5 | C1-C2-O4-C5 123°; C2-O4-C5-C6 -60°; S9-C10-N11-H26 89° | 13.4 |